**Vibrations (calculated, gas phase, harmonic)**

CN(C)[C@H]1CO[C@@H]2CCCC[C@H]21, C10H19NO:

Vibrational wavenumbers, cm⁻¹: 58, 95, 113, 172, 225, 254, 284, 306, 325, 344, 358, 404, 409, 458, 460, 491, 564, 663, 748, 805, 819, 854, 872, 888, 930, 954, 960, 1000, 1026, 1051, 1068, 1072, 1080, 1102, 1120, 1126, 1134, 1163, 1173, 1188, 1223, 1236, 1247, 1261, 1274, 1291, 1311, 1324, 1335, 1354, 1372, 1376, 1381, 1384, 1401, 1414, 1423, 1443, 1475, 1492, 1493, 1498, 1499, 1505, 1510, 1511, 1519, 1542, 2935, 2940, 2962, 2985, 3001, 3021, 3027, 3031, 3031, 3036, 3074, 3081, 3082, 3084, 3085, 3092, 3121, 3132, 3140
Zero-point energy: 748.1 kJ/mol
Entropy at 298.15 K (vibrations below 60 cm^-1 counted as 60): 432.9 J/(mol K)
Rotational constants (GHz): 1.515, 0.741, 0.576

COC(=O)C/N=C/CC(N)=O, C6H10N2O3:

Vibrational wavenumbers, cm⁻¹: 37, 62, 68, 77, 106, 148, 177, 235, 295, 326, 353, 377, 436, 460, 521, 565, 600, 637, 714, 732, 848, 904, 929, 995, 1012, 1037, 1093, 1117, 1118, 1186, 1218, 1226, 1245, 1262, 1299, 1374, 1388, 1407, 1466, 1481, 1483, 1498, 1508, 1650, 1724, 1764, 1788, 2990, 3012, 3071, 3078, 3121, 3141, 3155, 3188, 3544, 3703
Zero-point energy: 442.3 kJ/mol
Entropy at 298.15 K (vibrations below 60 cm^-1 counted as 60): 457.5 J/(mol K)
Rotational constants (GHz): 2.656, 0.502, 0.431